# Vibrations of O=C(O)CCC(=S)OCC(F)F, C6H8F2O3S (computed, isolated molecules, harmonic)

Frequencies (harmonic, cm-1): 8, 42, 48, 67, 78, 112, 190, 229, 241, 279, 304, 437, 466, 499, 507, 545, 590, 605, 629, 664, 742, 819, 924, 942, 977, 1036, 1098, 1130, 1137, 1164, 1170, 1206, 1242, 1259, 1264, 1318, 1338, 1346, 1396, 1408, 1438, 1459, 1461, 1464, 1494, 1816, 3055, 3070, 3074, 3113, 3114, 3128, 3139, 3772
Zero-point energy: 383.1 kJ/mol
Entropy at 298.15 K (vibrations below 60 cm^-1 counted as 60): 476.2 J/(mol K)
Rotational constants (GHz): 1.726, 0.330, 0.321